Conformers of O=C(c1cnn(C(F)(F)F)c1)c1cccc2nc[nH]c12 (calculated, gas phase, atoms numbered as in the SMILES, hydrogens last, ±0.1 kcal/mol)

conformer,shape,relative energy (kcal/mol)
1,O1-C2-C3-C4 -23°; N5-N6-C7-F8 60°; O1-C2-C12-C13 164°; hydrogen bond N19-H···O1 2.22 Å,0.00
2,O1-C2-C3-C4 151°; N5-N6-C7-F8 177°; O1-C2-C12-C13 165°; hydrogen bond N19-H···O1 2.21 Å,0.01
3,O1-C2-C3-C4 -155°; N5-N6-C7-F8 179°; O1-C2-C12-C13 33°,4.87
4,O1-C2-C3-C4 19°; N5-N6-C7-F8 67°; O1-C2-C12-C13 35°,5.09